Calculated conformers (gas phase, atoms numbered as in the SMILES, hydrogens last, ±0.1 kcal/mol)

C/N=C(\C=O)CCC(=O)O:

conformer,shape,energy above the lowest (kcal/mol)
1,N2-C3-C4-O5 174°; N2-C3-C6-C7 1°; C3-C6-C7-C8 66°; C6-C7-C8-O9 21°; C7-C8-O10-H19 -178°,0.00
2,N2-C3-C4-O5 165°; N2-C3-C6-C7 117°; C3-C6-C7-C8 -50°; C6-C7-C8-O9 74°; C7-C8-O10-H19 177°,1.71
3,N2-C3-C4-O5 -175°; N2-C3-C6-C7 103°; C3-C6-C7-C8 179°; C6-C7-C8-O9 -5°; C7-C8-O10-H19 179°,1.98
4,N2-C3-C4-O5 178°; N2-C3-C6-C7 -103°; C3-C6-C7-C8 180°; C6-C7-C8-O9 2°; C7-C8-O10-H19 -180°,2.01
5,N2-C3-C4-O5 -164°; N2-C3-C6-C7 -88°; C3-C6-C7-C8 -59°; C6-C7-C8-O9 77°; C7-C8-O10-H19 176°,2.05

C/N=C(/C=O)CCF:

conformer,shape,energy above the lowest (kcal/mol)
1,N2-C3-C4-O5 -179°; N2-C3-C6-C7 100°; C3-C6-C7-F8 -64°,0.00
2,N2-C3-C4-O5 -179°; N2-C3-C6-C7 98°; C3-C6-C7-F8 -64°,0.02
3,N2-C3-C4-O5 -176°; N2-C3-C6-C7 88°; C3-C6-C7-F8 -180°,0.92
4,N2-C3-C4-O5 171°; N2-C3-C6-C7 85°; C3-C6-C7-F8 58°,2.35
5,N2-C3-C4-O5 -180°; N2-C3-C6-C7 -179°; C3-C6-C7-F8 179°,2.76

C/N=C(\C=O)CCF:

conformer,shape,energy above the lowest (kcal/mol)
1,N2-C3-C4-O5 -177°; N2-C3-C6-C7 1°; C3-C6-C7-F8 179°,0.00
2,N2-C3-C4-O5 169°; N2-C3-C6-C7 114°; C3-C6-C7-F8 -58°,0.33
3,N2-C3-C4-O5 27°; N2-C3-C6-C7 86°; C3-C6-C7-F8 61°,0.75

C/N=C(\C=O)C[S@@](C)=O:

conformer,shape,energy above the lowest (kcal/mol)
1,N2-C3-C4-O5 139°; N2-C3-C6-S7 100°; C3-C6-S7-C8 -77°,0.00
2,N2-C3-C4-O5 -139°; N2-C3-C6-S7 -97°; C3-C6-S7-C8 -156°,1.65
3,N2-C3-C4-O5 -29°; N2-C3-C6-S7 -94°; C3-C6-S7-C8 -174°,1.80
4,N2-C3-C4-O5 169°; N2-C3-C6-S7 108°; C3-C6-S7-C8 -174°,2.53
5,N2-C3-C4-O5 178°; N2-C3-C6-S7 -18°; C3-C6-S7-C8 80°,2.93

C/N=C(\CB(O)O)C(=O)O:

conformer,shape,energy above the lowest (kcal/mol)
1,N2-C3-C4-B5 -106°; C3-C4-B5-O6 -63°; C4-B5-O6-H16 2°; C4-B5-O7-H17 179°; N2-C3-C8-O9 172°; hydrogen bond O6-H···O9 1.92 Å; hydrogen bond O10-H···N2 1.93 Å,0.00
2,N2-C3-C4-B5 128°; C3-C4-B5-O6 143°; C4-B5-O6-H16 180°; C4-B5-O7-H17 177°; N2-C3-C8-O9 -176°; hydrogen bond O10-H···N2 1.95 Å,6.41

C/N=C(\CB(O)O)C(C)C:

conformer,shape,energy above the lowest (kcal/mol)
1,N2-C3-C4-B5 -82°; C3-C4-B5-O6 -168°; C4-B5-O6-H16 -179°; C4-B5-O7-H17 0°; N2-C3-C8-C9 -104°,0.00
2,N2-C3-C4-B5 -88°; C3-C4-B5-O6 -152°; C4-B5-O6-H16 2°; C4-B5-O7-H17 179°; N2-C3-C8-C9 127°,2.15
3,N2-C3-C4-B5 78°; C3-C4-B5-O6 -171°; C4-B5-O6-H16 1°; C4-B5-O7-H17 179°; N2-C3-C8-C9 108°,2.19
4,N2-C3-C4-B5 82°; C3-C4-B5-O6 166°; C4-B5-O6-H16 -1°; C4-B5-O7-H17 1°; N2-C3-C8-C9 110°,2.35